Calculated positions (Å), relaxed molecules. Atoms in the order of the SMILES, hydrogens last

atom x y z
C1 -2.128 0.962 -2.545
C2 -2.085 0.832 -1.023
C3 -3.168 1.699 -0.384
C4 -0.734 1.213 -0.502
C5 0.098 0.397 0.158
C6 1.401 0.810 0.647
C7 2.248 0.021 1.328
C8 1.965 -1.391 1.696
C9 2.048 -2.472 0.647
C10 3.091 -2.384 1.725
H11 -1.917 1.990 -2.844
H12 -1.389 0.316 -3.015
H13 -3.114 0.697 -2.928
H14 -2.269 -0.212 -0.755
H15 -2.996 2.753 -0.613
H16 -3.172 1.589 0.700
H17 -4.154 1.431 -0.763
H18 -0.425 2.241 -0.684
H19 -0.201 -0.630 0.342
H20 1.694 1.834 0.439
H21 3.197 0.436 1.647
H22 1.195 -1.532 2.445
H23 2.326 -2.160 -0.348
H24 1.336 -3.282 0.693
H25 4.067 -2.020 1.443
H26 3.089 -3.137 2.496

Bonds of each atom but hydrogen, with their lengths:
C1: C2 1.528, H11 1.091, H12 1.088, H13 1.090
C2: C1 1.528, C3 1.527, C4 1.497, H14 1.093
C3: C2 1.527, H15 1.092, H16 1.090, H17 1.090
C4: C2 1.497, C5 1.339, H18 1.089
C5: C4 1.339, C6 1.452, H19 1.085
C6: C5 1.452, C7 1.343, H20 1.085
C7: C6 1.343, C8 1.486, H21 1.084
C8: C7 1.486, C9 1.509, C10 1.502, H22 1.083
C9: C8 1.509, C10 1.503, H23 1.079, H24 1.079
C10: C8 1.502, C9 1.503, H25 1.079, H26 1.078

Double bonds: C4=C5, C6=C7

SMILES: CC(C)/C=C/C=C\C1CC1

atom x y z
O1 -1.958 1.333 0.661
N2 -1.503 0.588 -0.193
O3 -2.155 -0.031 -1.014
C4 -0.003 0.484 -0.212
C5 0.509 0.143 1.196
O6 1.475 -0.870 0.973
O7 0.834 -1.673 -0.057
C8 0.531 -0.681 -1.026
H9 0.330 1.453 -0.571
H10 -0.308 -0.224 1.818
H11 1.021 0.965 1.687
H12 -0.209 -1.099 -1.702
H13 1.435 -0.388 -1.559

Bonds of each atom but hydrogen, with their lengths:
O1: N2 1.221
N2: O1 1.221, O3 1.217, C4 1.504
O3: N2 1.217
C4: N2 1.504, C5 1.537, C8 1.518, H9 1.086
C5: C4 1.537, O6 1.417, H10 1.090, H11 1.086
O6: C5 1.417, O7 1.455
O7: O6 1.455, C8 1.419
C8: C4 1.518, O7 1.419, H12 1.086, H13 1.090

Double bond: O1=N2

SMILES: O=[N+]([O-])C1COOC1